Calculated proton affinities (isolated molecules, 298.15 K, ±0.6 kcal/mol):

**O=C1OCC(OC(F)(F)F)C1c1ccc(Cl)cc1**

ion formed	atom	proton affinity (kcal/mol)
[OH+]=C1OCC(OC(F)(F)F)C1c1ccc(Cl)cc1	O	196.5
O=C1OCC([OH+]C(F)(F)F)C1c1ccc(Cl)cc1	O	168.2

**COCC(B(O)O)c1ccccc1**

ion formed	atom	proton affinity (kcal/mol)
C[OH+]CC(B(O)O)c1ccccc1	O	209.1

**O=Cc1cc(CO)ccc1CCO**

ion formed	atom	proton affinity (kcal/mol)
OCCc1ccc(CO)cc1C=[OH+]	O	217.2
O=Cc1cc(C[OH2+])ccc1CCO	O	190.3